Conformers (computed, isolated molecules, atoms numbered as in the SMILES, hydrogens last, ±0.4 kJ/mol)

CS[C@](C)(O)CO[C@H]1CCCN(Cc2ccccc2)C1

conformer,shape,energy above the lowest (kJ/mol)
1,C1-S2-C3-C4 -80°; S2-C3-O5-H27 -72°; S2-C3-C6-O7 53°; C3-C6-O7-C8 122°; C6-O7-C8-C9 176°; O7 on C8 axial; C13 on N12 equatorial; hydrogen bond O5-H···N12 1.91 Å,0.0
2,C1-S2-C3-C4 158°; S2-C3-O5-H27 -84°; S2-C3-C6-O7 71°; C3-C6-O7-C8 177°; C6-O7-C8-C9 74°; O7 on C8 axial; C13 on N12 equatorial; hydrogen bond O5-H···O7 2.13 Å,8.5
3,C1-S2-C3-C4 59°; S2-C3-O5-H27 -71°; S2-C3-C6-O7 69°; C3-C6-O7-C8 179°; C6-O7-C8-C9 80°; O7 on C8 axial; C13 on N12 equatorial; hydrogen bond O5-H···O7 2.15 Å,10.5
4,C1-S2-C3-C4 -78°; S2-C3-O5-H27 -71°; S2-C3-C6-O7 62°; C3-C6-O7-C8 171°; C6-O7-C8-C9 78°; O7 on C8 axial; C13 on N12 equatorial; hydrogen bond O5-H···O7 2.23 Å,21.3
5,C1-S2-C3-C4 -76°; S2-C3-O5-H27 -72°; S2-C3-C6-O7 64°; C3-C6-O7-C8 -178°; C6-O7-C8-C9 81°; O7 on C8 axial; C13 on N12 equatorial; hydrogen bond O5-H···O7 2.19 Å,26.5

CS[C@](C)(O)CO[C@@H]1CCCN(Cc2ccccc2)C1

conformer,shape,energy above the lowest (kJ/mol)
1,C1-S2-C3-C4 60°; S2-C3-O5-H27 -69°; S2-C3-C6-O7 68°; C3-C6-O7-C8 162°; C6-O7-C8-C9 -168°; O7 on C8 equatorial; C13 on N12 equatorial; hydrogen bond O5-H···O7 2.19 Å,0.0
2,C1-S2-C3-C4 60°; S2-C3-O5-H27 -67°; S2-C3-C6-O7 67°; C3-C6-O7-C8 177°; C6-O7-C8-C9 -77°; O7 on C8 equatorial; C13 on N12 equatorial; hydrogen bond O5-H···O7 2.22 Å,2.9
3,C1-S2-C3-C4 161°; S2-C3-O5-H27 -85°; S2-C3-C6-O7 73°; C3-C6-O7-C8 -179°; C6-O7-C8-C9 -156°; O7 on C8 equatorial; C13 on N12 equatorial; hydrogen bond O5-H···O7 2.12 Å,4.8
4,C1-S2-C3-C4 -173°; S2-C3-O5-H27 50°; S2-C3-C6-O7 -59°; C3-C6-O7-C8 -174°; C6-O7-C8-C9 -74°; O7 on C8 equatorial; C13 on N12 equatorial,7.1
5,C1-S2-C3-C4 59°; S2-C3-O5-H27 -56°; S2-C3-C6-O7 -178°; C3-C6-O7-C8 -178°; C6-O7-C8-C9 -78°; O7 on C8 equatorial; C13 on N12 equatorial,11.7

OCSSCc1ccccc1

conformer,shape,energy above the lowest (kJ/mol)
1,H12-O1-C2-S3 -67°; O1-C2-S3-S4 98°; C2-S3-S4-C5 -95°; S3-S4-C5-C6 65°; S4-C5-C6-C7 -116°,0.0
2,H12-O1-C2-S3 61°; O1-C2-S3-S4 -56°; C2-S3-S4-C5 -89°; S3-S4-C5-C6 60°; S4-C5-C6-C7 -104°,1.2
3,H12-O1-C2-S3 52°; O1-C2-S3-S4 73°; C2-S3-S4-C5 -78°; S3-S4-C5-C6 -47°; S4-C5-C6-C7 -58°,7.8
4,H12-O1-C2-S3 -59°; O1-C2-S3-S4 -71°; C2-S3-S4-C5 84°; S3-S4-C5-C6 176°; S4-C5-C6-C7 89°,8.7